Tautomers, computed (gas phase, 298.15 K, ±0.6 kcal/mol)

{"tautomer_a": "C=C(O)c1nccc(Br)n1", "tautomer_b": "CC(=O)c1nccc(Br)n1", "delta_h_a_to_b_kcal_per_mol": -3.3, "delta_g_a_to_b_kcal_per_mol": -4.2}
{"tautomer_a": "C=C(O)c1nccc(C(C)(C)C)n1", "tautomer_b": "CC(=O)c1nccc(C(C)(C)C)n1", "delta_h_a_to_b_kcal_per_mol": -3.9, "delta_g_a_to_b_kcal_per_mol": -4.7}
{"tautomer_a": "C=C(O)c1nccc(C(F)(F)F)n1", "tautomer_b": "CC(=O)c1nccc(C(F)(F)F)n1", "delta_h_a_to_b_kcal_per_mol": -4.2, "delta_g_a_to_b_kcal_per_mol": -5.1}
{"tautomer_a": "C=C(O)c1nccc(C2CC2)n1", "tautomer_b": "CC(=O)c1nccc(C2CC2)n1", "delta_h_a_to_b_kcal_per_mol": -3.9, "delta_g_a_to_b_kcal_per_mol": -4.8}
{"tautomer_a": "C=C(O)c1nccc(CO)n1", "tautomer_b": "CC(=O)c1nccc(CO)n1", "delta_h_a_to_b_kcal_per_mol": -4.2, "delta_g_a_to_b_kcal_per_mol": -5.0}
{"tautomer_a": "C=C(O)C1=NC=CC(=Cc2ccccc2)N1", "tautomer_b": "CC(=O)c1nccc(Cc2ccccc2)n1", "delta_h_a_to_b_kcal_per_mol": -16.5, "delta_g_a_to_b_kcal_per_mol": -17.1}
{"tautomer_a": "CC(=O)C1=NC=CC(=Cc2ccccc2)N1", "tautomer_b": "CC(=O)c1nccc(Cc2ccccc2)n1", "delta_h_a_to_b_kcal_per_mol": -7.3, "delta_g_a_to_b_kcal_per_mol": -7.2}
{"tautomer_a": "CC(=O)C1=NC(=Cc2ccccc2)C=CN1", "tautomer_b": "CC(=O)c1nccc(Cc2ccccc2)n1", "delta_h_a_to_b_kcal_per_mol": -8.0, "delta_g_a_to_b_kcal_per_mol": -7.8}
{"tautomer_a": "C=C(O)c1nccc(Cc2ccccc2)n1", "tautomer_b": "CC(=O)c1nccc(Cc2ccccc2)n1", "delta_h_a_to_b_kcal_per_mol": -3.9, "delta_g_a_to_b_kcal_per_mol": -4.7}
{"tautomer_a": "C=C(O)c1nccc(F)n1", "tautomer_b": "CC(=O)c1nccc(F)n1", "delta_h_a_to_b_kcal_per_mol": -3.3, "delta_g_a_to_b_kcal_per_mol": -4.2}
{"tautomer_a": "C=C(O)c1nccc(S(C)(=O)=O)n1", "tautomer_b": "CC(=O)c1nccc(S(C)(=O)=O)n1", "delta_h_a_to_b_kcal_per_mol": -4.2, "delta_g_a_to_b_kcal_per_mol": -5.1}
{"tautomer_a": "CC(C)(C)C1=CC=NC(=Cc2ccccc2)N1", "tautomer_b": "CC(C)(C)c1ccnc(Cc2ccccc2)n1", "delta_h_a_to_b_kcal_per_mol": -19.4, "delta_g_a_to_b_kcal_per_mol": -19.3}
{"tautomer_a": "CC(C)(C)C1=NC(=Cc2ccccc2)NC=C1", "tautomer_b": "CC(C)(C)c1ccnc(Cc2ccccc2)n1", "delta_h_a_to_b_kcal_per_mol": -19.4, "delta_g_a_to_b_kcal_per_mol": -19.0}
{"tautomer_a": "CC(C)(C)c1ccnc(=O)[nH]1", "tautomer_b": "CC(C)(C)c1ccnc(O)n1", "delta_h_a_to_b_kcal_per_mol": -3.4, "delta_g_a_to_b_kcal_per_mol": -3.1}
{"tautomer_a": "CC(C)(C)c1cc[nH]c(=O)n1", "tautomer_b": "CC(C)(C)c1ccnc(O)n1", "delta_h_a_to_b_kcal_per_mol": -3.0, "delta_g_a_to_b_kcal_per_mol": -2.6}
{"tautomer_a": "CC(C)(C)c1nccc(C(=N)O)n1", "tautomer_b": "CC(C)(C)c1nccc(C(N)=O)n1", "delta_h_a_to_b_kcal_per_mol": -11.6, "delta_g_a_to_b_kcal_per_mol": -12.1}